Calculated isomers (gas phase, 298.15 K, ±0.9 kJ/mol)

C10H16O3:

isomer: enthalpy above the lowest of these (kJ/mol)
- COCCOC(=O)/C=C\C1CCC1: 6
- COCCOC(=O)/C=C/C1CCC1: 0

C3H4ClNO3:

- O=[N+]([O-])[C@H](O)/C=C/Cl: 0
- O=[N+]([O-])[C@H](O)/C=C\Cl: 4